## Computed geometry (gas phase, Å, at the energy minimum)

27
C7H14BNO3S
H -1.576 2.381 0.161
C -0.079 1.263 0.969
N -1.286 1.416 0.166
C 0.254 -0.887 -0.396
H -0.737 -1.546 1.425
O 1.748 2.150 -0.912
H 1.015 -1.642 -0.585
O 3.440 -1.062 -0.926
C -0.923 -1.529 0.346
C 0.917 0.284 0.349
C 1.869 0.970 -0.606
H 4.229 -1.377 -1.374
C -2.263 -0.852 0.067
H -3.322 0.994 0.243
H -1.012 -2.569 0.034
B 3.123 0.207 -1.277
H -0.332 0.921 1.980
H -2.411 -0.824 -1.015
H -0.099 -0.535 -1.368
H 1.538 -0.143 1.145
H 3.480 1.792 -2.250
H -2.448 0.522 1.702
C -2.385 0.571 0.603
H -3.340 -1.790 1.961
S -3.660 -1.854 0.662
H 0.407 2.233 1.062
O 3.857 0.907 -2.168

Structure: O=C(B(O)O)[C@@H]1CC[C@@H](S)CNC1